**Calculated conformers (isolated molecules, atoms numbered as in the SMILES, hydrogens last, ±0.004 eV)**

c1ccc2oc(NC[C@H]3C[C@H]4CCC[C@@H]5CCCN[C@]534)nc2c1:

conformer: shape | energy above the lowest (eV)
- 1: O5-C6-N7-C8 -167°; C6-N7-C8-C9 73°; N7-C8-C9-C10 64° | 0.000
- 2: O5-C6-N7-C8 168°; C6-N7-C8-C9 -72°; N7-C8-C9-C10 171° | 0.017
- 3: O5-C6-N7-C8 -27°; C6-N7-C8-C9 -63°; N7-C8-C9-C10 171° | 0.057
- 4: O5-C6-N7-C8 -20°; C6-N7-C8-C9 -175°; N7-C8-C9-C10 64° | 0.089

N=C/C=C/CF:

- 1: N1-C2-C3-C4 180°; C3-C4-C5-F6 0° | 0.000
- 2: N1-C2-C3-C4 -180°; C3-C4-C5-F6 0° | 0.020
- 3: N1-C2-C3-C4 180°; C3-C4-C5-F6 -124° | 0.048
- 4: N1-C2-C3-C4 1°; C3-C4-C5-F6 0° | 0.075
- 5: N1-C2-C3-C4 12°; C3-C4-C5-F6 -126° | 0.115

COCC(O)(O)CC=O:

- 1: C1-O2-C3-C4 93°; O2-C3-C4-O5 -73°; C3-C4-O5-H15 -179°; C3-C4-O6-H16 -43°; C3-C4-C7-C8 174°; hydrogen bond O5-H···O9 1.98 Å; hydrogen bond O6-H···O2 2.17 Å | 0.000
- 2: C1-O2-C3-C4 179°; O2-C3-C4-O5 -73°; C3-C4-O5-H15 -178°; C3-C4-O6-H16 -49°; C3-C4-C7-C8 174°; hydrogen bond O5-H···O9 1.99 Å; hydrogen bond O6-H···O2 2.16 Å | 0.028
- 3: C1-O2-C3-C4 178°; O2-C3-C4-O5 -62°; C3-C4-O5-H15 46°; C3-C4-O6-H16 -42°; C3-C4-C7-C8 67°; hydrogen bond O5-H···O2 2.26 Å; hydrogen bond O6-H···O2 2.23 Å | 0.030
- 4: C1-O2-C3-C4 180°; O2-C3-C4-O5 -61°; C3-C4-O5-H15 46°; C3-C4-O6-H16 -47°; C3-C4-C7-C8 175° | 0.051
- 5: C1-O2-C3-C4 -96°; O2-C3-C4-O5 -45°; C3-C4-O5-H15 38°; C3-C4-O6-H16 -166°; C3-C4-C7-C8 66°; hydrogen bond O5-H···O2 2.11 Å | 0.066

N#CC[C@H]1CC[C@H](Cl)C1=O:

- 1: C2-C3-C4-C5 -50° | 0.000
- 2: C2-C3-C4-C5 -53° | 0.019
- 3: C2-C3-C4-C5 64° | 0.027
- 4: C2-C3-C4-C5 66° | 0.037
- 5: C2-C3-C4-C5 166° | 0.140